## Bonds broken and formed, computed (gas phase, 298.15 K, bond dissociation enthalpies in kJ/mol, from a machine-learned potential, ±2 kJ/mol)

CCC(=O)CC + BrBr → CCBr + CCC(=O)Br
Broken: C-C in CCC(=O)CC 349.7, Br-Br in BrBr 192.5
Formed: C-Br in CCBr 296.5, C-Br in CCC(=O)Br 292.5
ΔH = 542.2 - 589.0 = -46.8 kJ/mol

C=CCOC=Cc1ccco1 + C → Cc1ccco1 + C=CCOC=C
Broken: C-C in C=CCOC=Cc1ccco1 532.0, C-H in C 438.0
Formed: C-C in Cc1ccco1 472.5, C-H in C=CCOC=C 472.4
ΔH = 970.0 - 944.9 = 25.1 kJ/mol

CP(C)CCc1ccc([N+](=O)[O-])cc1 + C → CCCP(C)C + O=[N+]([O-])c1ccccc1
Broken: C-C in CP(C)CCc1ccc([N+](=O)[O-])cc1 429.9, C-H in C 438.0
Formed: C-C in CCCP(C)C 367.6, C-H in O=[N+]([O-])c1ccccc1 474.3
ΔH = 867.9 - 841.9 = 26.0 kJ/mol

CC(=O)OC1CCCC1Cc1ccccc1 + C → CC(=O)OC1CCCC1C + Cc1ccccc1
Broken: C-C in CC(=O)OC1CCCC1Cc1ccccc1 319.8, C-H in C 438.0
Formed: C-C in CC(=O)OC1CCCC1C 368.1, C-H in Cc1ccccc1 374.7
ΔH = 757.8 - 742.8 = 15.0 kJ/mol

N#CC12NCCC1Cc1nnccc12 + ClCl → Cl + N#CC12NCCC1C(Cl)c1nnccc12
Broken: H-C in N#CC12NCCC1Cc1nnccc12 372.0, Cl-Cl in ClCl 242.0
Formed: H-Cl in Cl 431.1, C-Cl in N#CC12NCCC1C(Cl)c1nnccc12 291.8
ΔH = 614.0 - 722.9 = -108.9 kJ/mol

C=C(C)C=COP(=O)(O)O + F → C=C(C)F + C=COP(=O)(O)O
Broken: C-C in C=C(C)C=COP(=O)(O)O 487.6, F-H in F 570.3
Formed: C-F in C=C(C)F 522.1, C-H in C=COP(=O)(O)O 479.7
ΔH = 1057.9 - 1001.8 = 56.1 kJ/mol